Computed conformers (gas phase, atoms numbered as in the SMILES, hydrogens last, ±0.4 kJ/mol)

CN(C)[C@H]1CCC[C@]23CCC[C@H]2CCOC[C@H]13

| conformer | shape | energy above the lowest (kJ/mol) |
| --- | --- | --- |
| 1 | C1-N2-C4-C5 174°; N2 on C4 axial; C9 on C8 axial; C12 on C8 equatorial; C16 on C17 axial | 0.0 |
| 2 | C1-N2-C4-C5 -49°; N2 on C4 equatorial; C9 on C8 equatorial; C12 on C8 axial; C16 on C17 equatorial | 3.5 |
| 3 | C1-N2-C4-C5 169°; N2 on C4 axial; C9 on C8 axial; C12 on C8 equatorial; C16 on C17 axial | 5.2 |
| 4 | C1-N2-C4-C5 -56°; N2 on C4 equatorial; C9 on C8 equatorial; C12 on C8 axial; C16 on C17 equatorial | 8.7 |
| 5 | C1-N2-C4-C5 47°; N2 on C4 axial; C9 on C8 axial; C12 on C8 equatorial; C16 on C17 axial | 10.5 |

CN(C)[C@H]1CCC[C@]23CCC[C@@H]2CCOC[C@H]13

| conformer | shape | energy above the lowest (kJ/mol) |
| --- | --- | --- |
| 1 | C1-N2-C4-C5 172°; N2 on C4 axial; C9 on C8 axial; C12 on C8 equatorial; C16 on C17 axial | 0.0 |
| 2 | C1-N2-C4-C5 -50° | 12.7 |
| 3 | C1-N2-C4-C5 -71° | 22.9 |
| 4 | C1-N2-C4-C5 53° | 23.3 |
| 5 | C1-N2-C4-C5 -62°; N2 on C4 axial; C9 on C8 axial; C12 on C8 equatorial; C16 on C17 axial | 26.2 |

CN(C)[C@H]1CCC[C@]23CCC[C@@H]2CCOC[C@@H]13

| conformer | shape | energy above the lowest (kJ/mol) |
| --- | --- | --- |
| 1 | C1-N2-C4-C5 49°; N2 on C4 axial; C9 on C8 axial; C12 on C8 equatorial; C16 on C17 equatorial | 0.0 |
| 2 | C1-N2-C4-C5 -67° | 13.1 |
| 3 | C1-N2-C4-C5 68° | 17.6 |
| 4 | C1-N2-C4-C5 -10° | 18.4 |
| 5 | C1-N2-C4-C5 178°; N2 on C4 axial; C9 on C8 axial; C12 on C8 equatorial; C16 on C17 equatorial | 20.7 |

CN(C)[C@H]1CCC[C@H]2[C@H]1CCCC[C@@H]2NC(=O)Nc1cnon1

| conformer | shape | energy above the lowest (kJ/mol) |
| --- | --- | --- |
| 1 | C1-N2-C4-C5 76°; C13-C14-N15-C16 113°; C14-N15-C16-O17 3°; N15-C16-N18-C19 3°; C16-N18-C19-C20 176°; N2 on C4 axial; C14 on C8 equatorial; C10 on C9 equatorial; hydrogen bond N15-H···N23 1.98 Å | 0.0 |
| 2 | C1-N2-C4-C5 78°; C13-C14-N15-C16 79°; C14-N15-C16-O17 9°; N15-C16-N18-C19 -176°; C16-N18-C19-C20 -12°; N2 on C4 axial; C14 on C8 equatorial; C10 on C9 equatorial | 3.5 |
| 3 | C1-N2-C4-C5 174°; C13-C14-N15-C16 -71°; C14-N15-C16-O17 0°; N15-C16-N18-C19 2°; C16-N18-C19-C20 179°; hydrogen bond N15-H···N23 1.97 Å | 4.0 |
| 4 | C1-N2-C4-C5 174°; C13-C14-N15-C16 84°; C14-N15-C16-O17 10°; N15-C16-N18-C19 -177°; C16-N18-C19-C20 -9° | 6.5 |
| 5 | C1-N2-C4-C5 79°; C13-C14-N15-C16 69°; C14-N15-C16-O17 -164°; N15-C16-N18-C19 180°; C16-N18-C19-C20 -1°; N2 on C4 axial; C14 on C8 equatorial; C10 on C9 equatorial | 7.8 |

CN(C)[C@H]1CCC[C@@H]2[C@H]1CCCC[C@@H]2NC(=O)Nc1cnon1

| conformer | shape | energy above the lowest (kJ/mol) |
| --- | --- | --- |
| 1 | C1-N2-C4-C5 177°; C13-C14-N15-C16 157°; C14-N15-C16-O17 -7°; N15-C16-N18-C19 178°; C16-N18-C19-C20 -1°; N2 on C4 equatorial; C14 on C8 equatorial; C10 on C9 axial | 0.0 |
| 2 | C1-N2-C4-C5 178°; C13-C14-N15-C16 158°; C14-N15-C16-O17 -4°; N15-C16-N18-C19 176°; C16-N18-C19-C20 13°; N2 on C4 equatorial; C14 on C8 equatorial; C10 on C9 axial | 0.0 |
| 3 | C1-N2-C4-C5 175°; C13-C14-N15-C16 156°; C14-N15-C16-O17 -7°; N15-C16-N18-C19 176°; C16-N18-C19-C20 10°; N2 on C4 equatorial; C14 on C8 equatorial; C10 on C9 axial | 7.0 |
| 4 | C1-N2-C4-C5 -178°; C13-C14-N15-C16 -47°; C14-N15-C16-O17 6°; N15-C16-N18-C19 -177°; C16-N18-C19-C20 -9°; N2 on C4 equatorial; C14 on C8 equatorial; C10 on C9 axial | 15.5 |
| 5 | C1-N2-C4-C5 -53°; C13-C14-N15-C16 155°; C14-N15-C16-O17 -5°; N15-C16-N18-C19 178°; C16-N18-C19-C20 3°; N2 on C4 equatorial; C14 on C8 equatorial; C10 on C9 axial | 16.6 |

CN(C)[C@H]1CCC[C@H]2[C@H](NO)CCC[C@@]23CCC[C@@H]3C1

| conformer | shape | energy above the lowest (kJ/mol) |
| --- | --- | --- |
| 1 | C1-N2-C4-C5 73°; C8-C9-N10-O11 -47°; C9-N10-O11-H37 -125°; C7 on C8 equatorial; N10 on C9 equatorial; C16 on C15 axial; C19 on C15 equatorial | 0.0 |
| 2 | C1-N2-C4-C5 -67°; C8-C9-N10-O11 -67°; C9-N10-O11-H37 124°; C7 on C8 equatorial; N10 on C9 equatorial; C16 on C15 axial; C19 on C15 equatorial | 0.3 |
| 3 | C1-N2-C4-C5 -167°; C8-C9-N10-O11 -47°; C9-N10-O11-H37 -125°; C7 on C8 equatorial; N10 on C9 equatorial; C16 on C15 axial; C19 on C15 equatorial | 1.1 |
| 4 | C1-N2-C4-C5 -66°; C8-C9-N10-O11 -180°; C9-N10-O11-H37 -125°; C7 on C8 equatorial; N10 on C9 equatorial; C16 on C15 axial; C19 on C15 equatorial | 1.8 |
| 5 | C1-N2-C4-C5 -67°; C8-C9-N10-O11 99°; C9-N10-O11-H37 -133°; C7 on C8 equatorial; N10 on C9 equatorial; C16 on C15 axial; C19 on C15 equatorial | 6.9 |